Tautomers (computed, gas phase, 298.15 K, ±2 kJ/mol):

tautomer A: tautomer B; ΔH (A to B) (kJ/mol); ΔG (A to B) (kJ/mol)
- CC(=O)C(F)Cc1ccc(Cl)cc1: C=C(O)C(F)Cc1ccc(Cl)cc1; 50.8; 52.6
- CC(=O)C(F)Cc1ccc(Cl)cc1: CC(O)=C(F)Cc1ccc(Cl)cc1; 47.4; 47.7